Conformers, calculated (isolated molecules, atoms numbered as in the SMILES, hydrogens last, from a machine-learned potential, ±0.1 kcal/mol)

COc1ncc(S(=O)(=O)[C@]2(F)SCCCCC[C@H]2Cl)c(F)c1C#N

| conformer | shape | energy above the lowest (kcal/mol) |
| --- | --- | --- |
| 1 | C1-O2-C3-N4 0°; C5-C6-S7-O8 20°; C6-S7-C10-F11 55° | 0.00 |
| 2 | C1-O2-C3-N4 0°; C5-C6-S7-O8 2°; C6-S7-C10-F11 -52° | 2.14 |
| 3 | C1-O2-C3-N4 0°; C5-C6-S7-O8 -151°; C6-S7-C10-F11 -65° | 3.37 |
| 4 | C1-O2-C3-N4 -1°; C5-C6-S7-O8 159°; C6-S7-C10-F11 69° | 3.95 |
| 5 | C1-O2-C3-N4 0°; C5-C6-S7-O8 -128°; C6-S7-C10-F11 80° | 4.26 |

COc1ncc(S)c2c(NN)cnc(N(C)C)c12

| conformer | shape | energy above the lowest (kcal/mol) |
| --- | --- | --- |
| 1 | C1-O2-C3-N4 -1°; C5-C6-S7-H23 -155°; C8-C9-N10-N11 85°; C9-N10-N11-H25 -86°; N13-C14-N15-C16 -8° | 0.00 |
| 2 | C1-O2-C3-N4 -1°; C5-C6-S7-H23 125°; C8-C9-N10-N11 -163°; C9-N10-N11-H25 -79°; N13-C14-N15-C16 129° | 0.60 |
| 3 | C1-O2-C3-N4 0°; C5-C6-S7-H23 -112°; C8-C9-N10-N11 166°; C9-N10-N11-H25 -36°; N13-C14-N15-C16 129° | 0.91 |
| 4 | C1-O2-C3-N4 0°; C5-C6-S7-H23 -122°; C8-C9-N10-N11 -72°; C9-N10-N11-H25 10°; N13-C14-N15-C16 -8° | 1.58 |
| 5 | C1-O2-C3-N4 0°; C5-C6-S7-H23 -85°; C8-C9-N10-N11 -162°; C9-N10-N11-H25 -148°; N13-C14-N15-C16 -9° | 2.80 |

COc1ncc(S)cc1NC(C)=O

| conformer | shape | energy above the lowest (kcal/mol) |
| --- | --- | --- |
| 1 | C1-O2-C3-N4 0°; C5-C6-S7-H18 -134°; C8-C9-N10-C11 -3°; C9-N10-C11-C12 -177° | 0.00 |
| 2 | C1-O2-C3-N4 0°; C5-C6-S7-H18 6°; C8-C9-N10-C11 1°; C9-N10-C11-C12 176° | 0.25 |
| 3 | C1-O2-C3-N4 -1°; C5-C6-S7-H18 -106°; C8-C9-N10-C11 -4°; C9-N10-C11-C12 1° | 4.76 |

COc1ncc([Si@](C)(CCCO)[C@H](Cl)B(O)O)cn1

| conformer | shape | energy above the lowest (kcal/mol) |
| --- | --- | --- |
| 1 | C1-O2-C3-N4 180°; C5-C6-Si7-C8 160°; C6-Si7-C9-C10 76°; Si7-C9-C10-C11 -63°; C9-C10-C11-O12 -57° | 0.00 |
| 2 | C1-O2-C3-N4 0°; C5-C6-Si7-C8 -14°; C6-Si7-C9-C10 63°; Si7-C9-C10-C11 178°; C9-C10-C11-O12 -63° | 0.37 |
| 3 | C1-O2-C3-N4 180°; C5-C6-Si7-C8 -152°; C6-Si7-C9-C10 -63°; Si7-C9-C10-C11 179°; C9-C10-C11-O12 -63° | 1.41 |
| 4 | C1-O2-C3-N4 180°; C5-C6-Si7-C8 151°; C6-Si7-C9-C10 150°; Si7-C9-C10-C11 174°; C9-C10-C11-O12 177° | 2.19 |
| 5 | C1-O2-C3-N4 0°; C5-C6-Si7-C8 -25°; C6-Si7-C9-C10 62°; Si7-C9-C10-C11 -162°; C9-C10-C11-O12 63° | 6.71 |

COc1nccc([C@H](C#N)CCc2nnno2)n1

| conformer | shape | energy above the lowest (kcal/mol) |
| --- | --- | --- |
| 1 | C1-O2-C3-N4 1°; C6-C7-C8-C9 16°; C7-C8-C11-C12 73°; C8-C11-C12-C13 -69°; C11-C12-C13-N14 -49° | 0.00 |
| 2 | C1-O2-C3-N4 0°; C6-C7-C8-C9 2°; C7-C8-C11-C12 63°; C8-C11-C12-C13 179°; C11-C12-C13-N14 -2° | 0.36 |
| 3 | C1-O2-C3-N4 179°; C6-C7-C8-C9 -130°; C7-C8-C11-C12 178°; C8-C11-C12-C13 66°; C11-C12-C13-N14 0° | 0.64 |
| 4 | C1-O2-C3-N4 -3°; C6-C7-C8-C9 -139°; C7-C8-C11-C12 60°; C8-C11-C12-C13 -83°; C11-C12-C13-N14 -23° | 0.66 |
| 5 | C1-O2-C3-N4 1°; C6-C7-C8-C9 -116°; C7-C8-C11-C12 178°; C8-C11-C12-C13 67°; C11-C12-C13-N14 0° | 0.68 |

COc1nccc(C)c1S(N)(=O)=O

| conformer | shape | energy above the lowest (kcal/mol) |
| --- | --- | --- |
| 1 | C1-O2-C3-N4 -6°; C7-C9-S10-N11 -132°; C9-S10-N11-H22 73° | 0.00 |
| 2 | C1-O2-C3-N4 -3°; C7-C9-S10-N11 -129°; C9-S10-N11-H22 141° | 0.94 |